Tautomers, computed (gas phase, 298.15 K, ±0.02 eV):

tautomer A: tautomer B | ΔH (A to B) (eV) | ΔG (A to B) (eV)
- CC(C)(C)C(NCCO)C(=O)O: CC(C)(C)C(NCCO)=C(O)O | 1.091 | 1.089
- CC(=O)NC1CCC(=O)O1: CC(=O)NC1CC=C(O)O1 | 1.014 | 0.981
- CC(=O)NC1CCC(=O)O1: C=C(O)NC1CC=C(O)O1 | 2.052 | 2.073
- CC(=O)NC1CCC(=O)O1: CC(O)=NC1CC=C(O)O1 | 1.533 | 1.542
- CC(=O)NC1CCC(=O)O1: CC(O)=NC1CCC(=O)O1 | 0.421 | 0.446
- CC(C)(C)ONC1C(Cl)CCCC1C(=O)O: CC(C)(C)ONC1C(=C(O)O)CCCC1Cl | 0.926 | 0.936
- CC(=O)CCN(C)C(=O)CCF: CC(=O)CCN(C)C(O)=CCF | 1.006 | 0.984
- CC(=O)CCN(C)C(=O)CCF: C=C(O)CCN(C)C(O)=CCF | 1.474 | 1.527
- CC(=O)CCN(C)C(=O)CCF: C=C(O)CCN(C)C(=O)CCF | 0.497 | 0.517
- CC(=O)CCN(C)C(=O)CCF: CC(O)=CCN(C)C(O)=CCF | 1.365 | 1.400